Geometry (computed, isolated molecules, Å, at the energy minimum)

30
C13H15NO
C -0.1605 2.9412 -2.6045
C -0.2071 0.5855 2.6288
H 2.0323 -2.4309 -0.2419
H -2.2823 -3.7493 1.7575
C -0.8058 1.9618 -1.5994
H -1.0667 0.4288 0.7275
H -0.7651 3.7686 -2.9666
O 0.7728 -0.4993 0.7458
H 0.2617 2.4092 -3.4550
C -0.0682 0.5555 1.1577
H 1.5565 1.9362 1.0559
H 1.1621 1.1025 -1.2620
H -1.2208 1.0313 -1.9813
C 0.6825 -4.0637 0.1603
H 0.6289 4.0906 -0.9184
C -0.9418 -2.1349 1.3467
H -0.0397 2.6835 1.0539
H -1.5757 -1.4103 1.8344
C 1.0904 -2.7407 0.1871
C -0.5377 -4.4375 0.7208
C 0.2746 -1.7773 0.7777
N -0.3204 0.6399 3.7781
C 0.5457 1.8531 0.6528
H -1.5581 2.4672 -0.9903
C 0.5513 1.9101 -0.8582
C 0.9192 3.2448 -1.5430
C -1.3384 -3.4720 1.3104
H 1.3182 -4.8060 -0.3011
H -0.8536 -5.4700 0.7008
H 1.9457 3.3820 -1.8747

Structure: N#C[C@@H](CC1CCC1)Oc1ccccc1

33
C14H17NO
C 1.3599 1.0031 -0.9859
C 0.4328 2.0422 -1.5391
H 1.7034 -0.9069 -0.1948
N 0.7092 3.3320 -0.8917
H -0.7871 3.3277 0.6345
H 2.3974 1.3026 -0.9058
H 0.6879 2.1911 -2.5947
H -0.5476 -1.5046 -1.3675
C -0.9124 -2.7523 2.3177
H 0.4765 -5.8408 2.5077
O -0.8781 -1.1482 0.6308
C 0.9770 -0.2112 -0.5947
C 0.3118 -3.2596 0.3007
H -1.5183 -2.0533 2.8760
H 0.6796 4.2685 0.9646
C 0.6441 -4.5037 0.8379
H 0.6754 -2.9972 -0.6807
C -0.4449 -0.6791 -0.6543
H 1.2534 -5.1794 0.2539
C 0.2104 -4.8766 2.1003
H -2.4471 0.1505 -0.9877
C -1.3965 0.4050 -1.0441
H -1.7556 2.3359 -1.7443
H 0.7293 2.5027 1.0288
C -1.0059 1.6097 -1.4558
C 0.3035 3.3561 0.5046
C -0.5715 -3.9891 2.8382
H -0.9173 -4.2629 3.8252
H 0.4590 4.4258 -2.6519
C -0.4738 -2.3820 1.0442
H 0.4816 5.3793 -1.1655
H -0.9677 4.4650 -1.5935
C 0.1318 4.4500 -1.6133

Structure: CN(C)[C@H]1C=C[C@@H](Oc2ccccc2)C=C1

33
C14H17NO
O -1.7518 -0.4821 0.7155
H 4.4597 -0.1158 -0.3433
H 2.4870 -2.1734 0.6213
N 3.0953 -1.5134 -1.2208
C -4.2621 2.6930 1.6455
C 2.7415 -0.6446 -2.3306
H -1.0526 0.2258 -1.0834
C 0.4991 0.3239 0.3883
C -0.6816 -0.3569 -0.2321
H -3.6621 -0.5831 2.3306
H -1.2175 -2.3069 -1.0802
H 5.1470 -1.2885 -1.4721
C 0.8486 -2.2640 -0.6948
H 1.0187 -3.2600 -1.0834
H -5.2070 1.2570 2.9379
H 0.3211 1.2880 0.8478
C -4.4143 1.4338 2.2245
C -2.5278 0.6084 0.9710
C 1.7184 -0.2147 0.4161
H -4.9307 3.5004 1.9056
H 4.6515 -1.8155 0.1386
C 2.0600 -1.5540 -0.1755
H 2.5222 0.3323 0.8937
C 4.3990 -1.1572 -0.6915
H -3.1054 3.8664 0.2758
H -1.5737 2.0588 -0.3172
H 3.4728 -0.7757 -3.1266
C -3.2397 2.8955 0.7321
C -0.3752 -1.7403 -0.7053
H 1.7611 -0.9179 -2.7160
H 2.7206 0.4185 -2.0527
C -2.3654 1.8635 0.3892
C -3.5568 0.3989 1.8923

Structure: CN(C)[C@H]1C=C[C@H](Oc2ccccc2)C=C1

36
C10H22N2OSi
H 0.5210 3.1028 0.7011
C -1.2818 -2.5413 0.3042
H -0.7171 0.2342 2.8529
H 0.4114 -0.5595 1.7396
H 0.4213 -0.7344 -1.0761
H 2.2584 -0.2483 0.3656
C -1.1533 0.5555 0.7200
N 2.0506 1.8490 0.0513
C 2.1149 0.4706 -0.4512
C 0.7461 2.0409 0.6209
H -0.4257 -2.6156 -0.3659
H 0.7907 0.6305 -2.1168
C -2.7378 -0.6323 -1.6086
N 3.1679 0.2271 -1.4017
H -1.8747 1.3178 1.0406
C -0.2106 0.3301 1.8936
H -0.9233 -2.7026 1.3222
O 0.6062 1.4974 1.9441
H -3.4037 -1.1234 2.3152
C 0.7314 0.3076 -1.0767
C 4.5013 0.3368 -0.8278
C -0.2112 1.2333 -0.2845
H 3.0683 0.8969 -2.1554
H 5.2428 0.1178 -1.5927
H -3.2687 0.3164 -1.7047
H -1.9600 -3.3622 0.0630
H -1.8867 -0.6085 -2.2903
Si -2.1950 -0.9138 0.1572
H 4.7263 1.3232 -0.4064
C -3.6942 -0.9870 1.2721
H -0.7616 1.8880 -0.9564
H 4.6082 -0.4055 -0.0371
H -4.2762 -0.0664 1.2073
H -4.3490 -1.8160 0.9994
H 2.7746 2.0651 0.7234
H -3.4106 -1.4242 -1.9412

Structure: CN[C@@H]1C[C@@H]2[C@H](N1)OC[C@@H]2[Si](C)(C)C

36
C10H22N2OSi
H -0.5092 0.1210 -2.4521
H -1.7800 -3.0845 1.7802
H 1.1174 0.5257 3.3193
H -2.4283 0.0403 3.4474
H 2.0785 -1.6354 0.8665
C -0.3490 1.7361 -4.4873
H -0.1685 -3.4362 2.4039
H -1.4421 -2.9088 3.5010
H 1.6845 -1.1441 3.3506
H -0.8009 0.7728 -4.7222
H -0.2269 2.9642 -2.8723
H 0.4295 -0.6167 4.4670
H -1.4733 1.1736 -0.4820
H -2.7999 -0.1148 1.7312
C 0.1041 -0.7994 0.4665
C 1.3099 -1.6481 0.0827
C -1.0257 -2.7682 2.5024
H 0.9281 1.1714 0.9609
H -0.8037 2.4846 -5.1325
H 1.0658 -2.6832 -0.1472
C -0.0952 1.0973 -2.1701
C 0.8016 -0.5107 3.4464
C 1.7437 0.3724 -0.9057
H -1.7405 1.1782 2.2901
C 0.5766 0.6197 0.0889
H -0.3028 2.4941 -0.5733
N -0.6272 2.0604 -3.0955
C -2.0109 0.1323 2.4435
H 0.7191 1.6814 -4.7291
H 1.8038 0.6325 -2.9168
C -0.4416 1.4219 -0.7229
H -0.7103 -1.0749 -0.2145
Si -0.5313 -0.9874 2.2242
N 1.3756 1.0624 -2.1077
H 2.7146 0.7146 -0.5412
O 1.8146 -1.0445 -1.1002

Structure: CN[C@@H]1C[C@@H]2[C@H](N1)OC[C@H]2[Si](C)(C)C

36
C10H22N2OSi
C -1.0175 -0.1693 -0.6582
H 0.4043 -1.2248 -3.3583
Si 0.4285 0.4044 2.3353
C 0.0139 -1.1713 -0.1367
C 1.0270 -0.6464 0.8915
H 1.4939 -1.5223 1.3603
C -1.1232 -0.4806 -2.1410
C -0.9871 -0.4880 3.1671
H -2.4902 -0.5570 -4.4349
H -0.8902 0.1040 -4.8143
H 2.2322 -0.4093 3.8386
C 1.8637 0.5679 3.5229
H 1.7622 0.9124 -0.4438
C -1.8415 0.3099 -4.3104
H 1.5711 1.1196 4.4176
H -0.6441 0.8523 -0.5651
H -0.6911 -1.4897 3.4831
N -1.7089 0.6003 -2.8898
C 0.8993 -1.4792 -1.3777
H 2.6954 1.1038 3.0622
H -1.1202 1.4162 -2.7675
H -1.9798 -0.2291 -0.1542
H -1.0490 2.1168 1.2712
H 1.0103 -2.5454 -1.5832
N 0.2788 -0.7610 -2.4715
H -1.7667 -1.3568 -2.3016
H -0.2808 2.7258 2.7334
H 0.6398 2.6288 1.2365
H 3.0631 0.0640 0.4200
C -0.1183 2.1234 1.8374
O 2.2042 -1.0098 -1.0845
H -1.8407 -0.5885 2.4949
H -0.4836 -2.0740 0.2155
H -1.3239 0.0540 4.0523
H -2.3136 1.1525 -4.8108
C 2.0828 -0.0535 -0.0362

Structure: CN[C@@H]1C[C@@H]2[C@H]([Si](C)(C)C)CO[C@@H]2N1